Calculated electron affinities of radicals (gas phase, 298.15 K, from a machine-learned potential, ±0.5 kcal/mol):

radical,anion,electron affinity (kcal/mol)
c1nc2c(o1)C[N]CN2,c1nc2c(o1)C[N-]CN2,33.7
c1nc2c(o1)CNC[N]2,c1nc2c(o1)CNC[N-]2,33.7